Reaction enthalpies from bond strengths (calculated, isolated molecules, 298.15 K, bond dissociation enthalpies in kJ/mol, machine-learned potential, ±2 kJ/mol)

[N-]=[N+]=NCCC1CC1 + Br -> BrC1CC1 + CCN=[N+]=[N-]; broken C-C in [N-]=[N+]=NCCC1CC1 418.4, Br-H in Br 364.7; formed C-Br in BrC1CC1 324.3, C-H in CCN=[N+]=[N-] 429.9; ΔH 783.1 - 754.2 = 28.9 kJ/mol